**Tautomers (calculated, isolated molecules, 298.15 K, machine-learned potential, ±3 kJ/mol)**

{"tautomer_a": "CCC(C(=O)NCC(F)(F)F)C(=O)OC", "tautomer_b": "CCC(C(=O)NCC(F)(F)F)=C(O)OC", "delta_h_a_to_b_kj_per_mol": 62.7, "delta_g_a_to_b_kj_per_mol": 65.8, "b_at_equilibrium": "<1"}
{"tautomer_a": "CCC(C(=O)NCC(F)(F)F)C(=O)OC", "tautomer_b": "CCC(C(=O)OC)=C(O)NCC(F)(F)F", "delta_h_a_to_b_kj_per_mol": 40.4, "delta_g_a_to_b_kj_per_mol": 43.9, "b_at_equilibrium": "<1"}
{"tautomer_a": "CCC(C(=O)NCC(F)(F)F)C(=O)OC", "tautomer_b": "CCC(C(O)=NCC(F)(F)F)=C(O)OC", "delta_h_a_to_b_kj_per_mol": 111.7, "delta_g_a_to_b_kj_per_mol": 114.9, "b_at_equilibrium": "<1"}
{"tautomer_a": "CCC(C(=O)NCC(F)(F)F)C(=O)OC", "tautomer_b": "CCC(C(=O)OC)C(O)=NCC(F)(F)F", "delta_h_a_to_b_kj_per_mol": 52.0, "delta_g_a_to_b_kj_per_mol": 54.2, "b_at_equilibrium": "<1"}